## Calculated electron affinities of radicals (isolated molecules, 298.15 K, machine-learned potential, ±0.5 kcal/mol)

radical	anion	electron affinity (kcal/mol)
N#CCC[NH]	N#CCC[NH-]	31.3
CCC1CC[C](C(=O)O)C1	CCC1CC[C-](C(=O)O)C1	33.3
CC(=O)OCNC(=O)[CH]C=[N+]=[N-]	CC(=O)OCNC(=O)[CH-]C=[N+]=[N-]	35.0
N#C[CH]CN	N#C[CH-]CN	36.9
C=CCC=CCO[C](C=C)C(N)=O	C=CCC=CCO[C-](C=C)C(N)=O	38.0
[CH2]C(=O)Nc1csc(Cl)n1	[CH2-]C(=O)Nc1csc(Cl)n1	48.1
[CH2]C(=O)OCNC(=O)CC=[N+]=[N-]	[CH2-]C(=O)OCNC(=O)CC=[N+]=[N-]	51.6
O=C(O)[C](Nc1ccncc1)c1ccco1	O=C(O)[C-](Nc1ccncc1)c1ccco1	51.7
[CH2]C(=O)Oc1cccc(O)c1	[CH2-]C(=O)Oc1cccc(O)c1	52.6
CC(=O)Oc1cccc([O])c1	CC(=O)Oc1cccc([O-])c1	60.2
CC(=O)[N]c1csc(Cl)n1	CC(=O)[N-]c1csc(Cl)n1	68.9
O=C(O)C([N]c1ccncc1)c1ccco1	O=C(O)C([N-]c1ccncc1)c1ccco1	74.1
C=CCC=CCOC(C=C)C([NH])=O	C=CCC=CCOC(C=C)C([NH-])=O	75.1
C=C(C=CB([O])O)c1ccco1	C=C(C=CB([O-])O)c1ccco1	75.3
CC(=O)OC[N]C(=O)CC=[N+]=[N-]	CC(=O)OC[N-]C(=O)CC=[N+]=[N-]	77.9
CCC1CCC(C([O])=O)C1	CCC1CCC(C(=O)[O-])C1	78.0